Conformers of C=C(O)c1cc(Br)cnc1[C@H](Oc1cncc(O)n1)SC, calculated (gas phase, atoms numbered as in the SMILES, hydrogens last, machine-learned potential, ±0.004 eV)

{"conformer": "1", "shape": "C1-C2-O3-H24 179°; C1-C2-C4-C5 -50°; N9-C10-C11-O12 31°; C10-C11-O12-C13 67°; C11-O12-C13-C14 -174°", "relative_energy_ev": 0.000}
{"conformer": "2", "shape": "C1-C2-O3-H24 178°; C1-C2-C4-C5 -49°; N9-C10-C11-O12 34°; C10-C11-O12-C13 70°; C11-O12-C13-C14 -176°", "relative_energy_ev": 0.010}
{"conformer": "3", "shape": "C1-C2-O3-H24 -2°; C1-C2-C4-C5 -41°; N9-C10-C11-O12 55°; C10-C11-O12-C13 73°; C11-O12-C13-C14 179°", "relative_energy_ev": 0.097}
{"conformer": "4", "shape": "C1-C2-O3-H24 -6°; C1-C2-C4-C5 -47°; N9-C10-C11-O12 130°; C10-C11-O12-C13 149°; C11-O12-C13-C14 -180°", "relative_energy_ev": 0.137}
{"conformer": "5", "shape": "C1-C2-O3-H24 -162°; C1-C2-C4-C5 -55°; N9-C10-C11-O12 -61°; C10-C11-O12-C13 -58°; C11-O12-C13-C14 173°; hydrogen bond O3-H···N19 1.74 Å", "relative_energy_ev": 0.189}